## Calculated bond dissociation enthalpy by substituent (isolated molecules, 298.15 K, ±0.5 kcal/mol)

{"substituent": "mercapto", "molecule": "Sc1ccc(-c2ccc(Cl)cc2)[nH]1", "product": "SC1=CC=C(c2ccc(Cl)cc2)[N]1 + [H]", "bond_dissociation_enthalpy_kcal_per_mol": 81.8}
{"substituent": "2-hydroxyethyl", "molecule": "OCCc1ccc(-c2ccc(Cl)cc2)[nH]1", "product": "OCCC1=CC=C(c2ccc(Cl)cc2)[N]1 + [H]", "bond_dissociation_enthalpy_kcal_per_mol": 84.5}
{"substituent": "isopropyl", "molecule": "CC(C)c1ccc(-c2ccc(Cl)cc2)[nH]1", "product": "CC(C)C1=CC=C(c2ccc(Cl)cc2)[N]1 + [H]", "bond_dissociation_enthalpy_kcal_per_mol": 85.2}
{"substituent": "tert-butyl", "molecule": "CC(C)(C)c1ccc(-c2ccc(Cl)cc2)[nH]1", "product": "CC(C)(C)C1=CC=C(c2ccc(Cl)cc2)[N]1 + [H]", "bond_dissociation_enthalpy_kcal_per_mol": 85.3}
{"substituent": "H", "molecule": "Clc1ccc(-c2ccc[nH]2)cc1", "product": "Clc1ccc(C2=CC=C[N]2)cc1 + [H]", "bond_dissociation_enthalpy_kcal_per_mol": 87.9}
{"substituent": "methylsulfinyl", "molecule": "CS(=O)c1ccc(-c2ccc(Cl)cc2)[nH]1", "product": "CS(=O)C1=CC=C(c2ccc(Cl)cc2)[N]1 + [H]", "bond_dissociation_enthalpy_kcal_per_mol": 88.0}

{"substituent": "tert-butyl", "molecule": "CC(C)(C)CSCF", "product": "CC(C)(C)C[S] + [CH2]F", "bond_dissociation_enthalpy_kcal_per_mol": 74.3}
{"substituent": "dimethylamino", "molecule": "CN(C)CSCF", "product": "CN(C)C[S] + [CH2]F", "bond_dissociation_enthalpy_kcal_per_mol": 74.6}
{"substituent": "H", "molecule": "CSCF", "product": "C[S] + [CH2]F", "bond_dissociation_enthalpy_kcal_per_mol": 74.7}
{"substituent": "fluoro", "molecule": "FCSCF", "product": "[CH2]F + FC[S]", "bond_dissociation_enthalpy_kcal_per_mol": 75.1}
{"substituent": "ethyl", "molecule": "CCCSCF", "product": "CCC[S] + [CH2]F", "bond_dissociation_enthalpy_kcal_per_mol": 75.2}
{"substituent": "isopropyl", "molecule": "CC(C)CSCF", "product": "CC(C)C[S] + [CH2]F", "bond_dissociation_enthalpy_kcal_per_mol": 75.2}
{"substituent": "acetoxy", "molecule": "CC(=O)OCSCF", "product": "CC(=O)OC[S] + [CH2]F", "bond_dissociation_enthalpy_kcal_per_mol": 75.2}
{"substituent": "aminomethyl", "molecule": "NCCSCF", "product": "NCC[S] + [CH2]F", "bond_dissociation_enthalpy_kcal_per_mol": 75.3}
{"substituent": "hydroxy", "molecule": "OCSCF", "product": "OC[S] + [CH2]F", "bond_dissociation_enthalpy_kcal_per_mol": 75.7}
{"substituent": "methoxy", "molecule": "COCSCF", "product": "COC[S] + [CH2]F", "bond_dissociation_enthalpy_kcal_per_mol": 75.8}
{"substituent": "cyclopropyl", "molecule": "FCSCC1CC1", "product": "[CH2]F + [S]CC1CC1", "bond_dissociation_enthalpy_kcal_per_mol": 75.8}
{"substituent": "benzyl", "molecule": "FCSCCc1ccccc1", "product": "[CH2]F + [S]CCc1ccccc1", "bond_dissociation_enthalpy_kcal_per_mol": 75.9}
{"substituent": "hydroxymethyl", "molecule": "OCCSCF", "product": "OCC[S] + [CH2]F", "bond_dissociation_enthalpy_kcal_per_mol": 75.9}
{"substituent": "mercapto", "molecule": "FCSCS", "product": "[CH2]F + [S]CS", "bond_dissociation_enthalpy_kcal_per_mol": 75.9}
{"substituent": "methylthio", "molecule": "CSCSCF", "product": "CSC[S] + [CH2]F", "bond_dissociation_enthalpy_kcal_per_mol": 75.9}
{"substituent": "amino", "molecule": "NCSCF", "product": "NC[S] + [CH2]F", "bond_dissociation_enthalpy_kcal_per_mol": 75.9}
{"substituent": "chloro", "molecule": "FCSCCl", "product": "[CH2]F + [S]CCl", "bond_dissociation_enthalpy_kcal_per_mol": 76.4}
{"substituent": "vinyl", "molecule": "C=CCSCF", "product": "C=CC[S] + [CH2]F", "bond_dissociation_enthalpy_kcal_per_mol": 77.0}
{"substituent": "cyano", "molecule": "N#CCSCF", "product": "N#CC[S] + [CH2]F", "bond_dissociation_enthalpy_kcal_per_mol": 77.1}
{"substituent": "methylsulfonyl", "molecule": "CS(=O)(=O)CSCF", "product": "CS(=O)(=O)C[S] + [CH2]F", "bond_dissociation_enthalpy_kcal_per_mol": 77.5}

{"substituent": "amino", "molecule": "Cc1cc(N)[nH]n1", "product": "CC1=N[N]C(N)=C1 + [H]", "bond_dissociation_enthalpy_kcal_per_mol": 89.4}
{"substituent": "hydroxy", "molecule": "Cc1cc(O)[nH]n1", "product": "CC1=N[N]C(O)=C1 + [H]", "bond_dissociation_enthalpy_kcal_per_mol": 93.1}
{"substituent": "methoxy", "molecule": "COc1cc(C)n[nH]1", "product": "COC1=CC(C)=N[N]1 + [H]", "bond_dissociation_enthalpy_kcal_per_mol": 94.0}
{"substituent": "methylthio", "molecule": "CSc1cc(C)n[nH]1", "product": "CSC1=CC(C)=N[N]1 + [H]", "bond_dissociation_enthalpy_kcal_per_mol": 95.6}
{"substituent": "mercapto", "molecule": "Cc1cc(S)[nH]n1", "product": "CC1=N[N]C(S)=C1 + [H]", "bond_dissociation_enthalpy_kcal_per_mol": 97.0}
{"substituent": "cyclopropyl", "molecule": "Cc1cc(C2CC2)[nH]n1", "product": "CC1=N[N]C(C2CC2)=C1 + [H]", "bond_dissociation_enthalpy_kcal_per_mol": 100.1}
{"substituent": "benzyl", "molecule": "Cc1cc(Cc2ccccc2)[nH]n1", "product": "CC1=N[N]C(Cc2ccccc2)=C1 + [H]", "bond_dissociation_enthalpy_kcal_per_mol": 102.5}
{"substituent": "hydroxymethyl", "molecule": "Cc1cc(CO)[nH]n1", "product": "CC1=N[N]C(CO)=C1 + [H]", "bond_dissociation_enthalpy_kcal_per_mol": 103.7}
{"substituent": "aminomethyl", "molecule": "Cc1cc(CN)[nH]n1", "product": "CC1=N[N]C(CN)=C1 + [H]", "bond_dissociation_enthalpy_kcal_per_mol": 103.7}
{"substituent": "carbamoyl", "molecule": "Cc1cc(C(N)=O)[nH]n1", "product": "CC1=N[N]C(C(N)=O)=C1 + [H]", "bond_dissociation_enthalpy_kcal_per_mol": 104.4}
{"substituent": "acetyl", "molecule": "CC(=O)c1cc(C)n[nH]1", "product": "CC(=O)C1=CC(C)=N[N]1 + [H]", "bond_dissociation_enthalpy_kcal_per_mol": 107.2}
{"substituent": "methoxycarbonyl", "molecule": "COC(=O)c1cc(C)n[nH]1", "product": "COC(=O)C1=CC(C)=N[N]1 + [H]", "bond_dissociation_enthalpy_kcal_per_mol": 108.9}